# Enthalpies of isomers, calculated (gas phase, 298.15 K, from a machine-learned potential, ±0.9 kJ/mol)

## C12H15NO

| isomer | enthalpy above the lowest of these (kJ/mol) |
| --- | --- |
| C=C[C@H](O)N/C=C/c1ccc(C)cc1 | 0.0 |
| C=C[C@H](O)N/C=C\c1ccc(C)cc1 | 0.9 |

## C5H9NO3S

| isomer | enthalpy above the lowest of these (kJ/mol) |
| --- | --- |
| CSC/C(=N/O)OC(C)=O | 0.0 |
| CSC/C(=N\O)OC(C)=O | 8.3 |